Bond dissociation enthalpies, computed (gas phase, 298.15 K, machine-learned potential, ±1.8 kJ/mol)

COCC#[N+][O-]

| bond | radicals formed | bond dissociation enthalpy (kJ/mol) |
| --- | --- | --- |
| C-H | [CH2]OCC#[N+][O-] + [H] | 410.1 |
| C-C | [CH2]OC + [C]#[N+][O-] | 378.5 |
| C-O | [CH3] + [O]CC#[N+][O-] | 359.4 |
| C-H | CO[CH]C#[N+][O-] + [H] | 346.6 |
| C-O | C[O] + [CH2]C#[N+][O-] | 291.5 |

COc1ccc(C#[N+][O-])cc1

| bond | radicals formed | bond dissociation enthalpy (kJ/mol) |
| --- | --- | --- |
| C-H | COc1c[c]c(C#[N+][O-])cc1 + [H] | 477.2 |
| C-H | COc1[c]cc(C#[N+][O-])cc1 + [H] | 472.8 |
| C-C | COc1cc[c]cc1 + [C]#[N+][O-] | 470.8 |
| C-O | C[O] + [O-][N+]#Cc1cc[c]cc1 | 430.8 |
| C-H | [CH2]Oc1ccc(C#[N+][O-])cc1 + [H] | 410.8 |
| C-O | [CH3] + [O]c1ccc(C#[N+][O-])cc1 | 270.1 |

CP(C)C#[N+][O-]

| bond | radicals formed | bond dissociation enthalpy (kJ/mol) |
| --- | --- | --- |
| C-H | [CH2]P(C)C#[N+][O-] + [H] | 415.6 |
| C-P | C[P]C + [C]#[N+][O-] | 359.4 |
| C-P | [CH3] + C[P]C#[N+][O-] | 291.1 |